# Computed isomers (gas phase, 298.15 K)

## C13H16N2O (±1.1 kJ/mol)

isomer: ΔH relative to the lowest isomer listed (kJ/mol)
C#CCC/N=C(\Cc1ccc(N)cc1)OC: 0.0
C#CCC/N=C(/Cc1ccc(N)cc1)OC: 19.0

## C10H16O2 (±0.9 kJ/mol)

C=C(CO/C=C/OC)C1CCC1: 1.3
C=C(CO/C=C\OC)C1CCC1: 0.0

## C12H25NSi (±3 kJ/mol)

C=C[C@@H](C[C@@H](C=C)N(C)C)[Si](C)(C)C: 163.7
C[Si](C)(C)[C@]12CCCC[C@H]1CCCN2: 2.3
C[Si](C)(C)[C@]12CCCC[C@@H]1CCNC2: 0.0

## C3H4FNO2 (±0.7 kJ/mol)

CC(=O)O/N=C/F: 5.8
CC(=O)O/N=C\F: 0.0

## C15H23N3 (±1.2 kJ/mol)

C[C@H](C1CCNCC1)[C@H]1CCCc2cnncc21: 0.0
C[C@H](C1CCNCC1)[C@@H]1CCCc2cnncc21: 3.6

## C21H33NO (±1.4 kJ/mol)

Cc1ccc(C=O)c(CN[C@H]2CCCCCC[C@@H]2C(C)(C)C)c1: 0.0
Cc1ccc(C=O)c(CN[C@H]2CCCCCC[C@H]2C(C)(C)C)c1: 2.8

## C9H8N2O2 (±1 kJ/mol)

O=C(O)/C=C/C=N\c1ccncc1: 6.0
O=C(O)/C=C/C=N/c1ccncc1: 0.0
O=C(O)/C=C\C=N\c1ccncc1: 0.6
O=C(O)/C=C\C=N/c1ccncc1: 13.8

## C6H8F2 (±0.8 kJ/mol)

FC(F)/C=C\C1CC1: 2.3
FC(F)/C=C/C1CC1: 0.0